Computed positions (Å), displacements from the relaxed shape (Å), forces (kcal/mol/Å, ±0.2) and work on the way back, half of force times distance (kcal/mol), distorted molecules. Atoms in the order of the SMILES, hydrogens last

C#CCCC(=O)/N=C\C(=O)O:

atom x y z dx dy dz Fx Fy Fz work
C1 -0.123 2.387 3.337 0.000 0.000 0.000 0.2 -0.3 0.0 0.0
C2 0.373 1.864 2.371 0.000 0.000 0.000 -3.6 -0.1 -5.3 0.0
C3 0.938 1.231 1.182 0.000 0.000 0.000 42.1 20.5 7.9 0.0
C4 0.043 1.169 0.028 0.163 0.125 -0.072 -139.2 -98.9 52.3 19.4
C5 0.476 0.425 -1.137 0.000 0.000 0.000 29.1 15.4 -23.4 0.0
O6 1.649 0.412 -1.406 0.000 0.000 0.000 15.2 -16.3 -12.7 0.0
N7 -0.487 -0.012 -2.082 0.000 0.000 0.000 -3.1 1.5 8.1 0.0
C8 -0.862 -1.217 -2.153 0.000 0.000 0.000 0.1 -1.0 0.4 0.0
C9 -0.392 -2.280 -1.200 0.000 0.000 0.000 0.4 0.3 2.0 0.0
O10 0.201 -2.059 -0.179 0.000 0.000 0.000 -0.6 0.0 -1.4 0.0
O11 -0.743 -3.499 -1.630 0.000 0.000 0.000 0.0 -0.1 0.0 0.0
H12 -0.549 2.848 4.193 0.000 0.000 0.000 0.4 -0.2 0.0 0.0
H13 1.757 1.833 0.793 0.000 0.000 0.000 13.8 2.0 13.4 0.0
H14 1.357 0.259 1.444 0.000 0.000 0.000 -3.0 -0.8 -4.1 0.0
H15 -0.557 2.004 -0.185 0.000 0.000 0.000 -4.7 34.8 -10.5 0.0
H16 -0.936 0.417 0.457 0.000 0.000 0.000 52.1 42.7 -26.0 0.0
H17 -1.567 -1.519 -2.920 0.000 0.000 0.000 1.0 0.2 -0.5 0.0
H18 -0.415 -4.136 -0.981 0.000 0.000 0.000 -0.1 0.2 -0.2 0.0

Sum of the work: 19.4 kcal/mol. Energy above the relaxed shape: 22.6 kcal/mol

COc1cc([S@@](C)=O)[nH]n1:

atom x y z dx dy dz Fx Fy Fz work
C1 1.300 3.390 -0.075 0.043 0.055 0.048 -39.4 -12.9 -27.8 1.9
O2 1.000 2.281 0.855 0.056 -0.027 0.040 17.4 70.0 -1.5 0.5
C3 0.704 1.155 0.287 0.030 0.039 0.018 0.2 -67.9 -43.0 1.7
C4 0.410 -0.007 1.039 0.036 0.040 0.027 -24.3 -39.6 -123.6 2.9
C5 0.088 -1.022 -0.003 -0.079 -0.028 -0.036 36.7 69.3 47.2 3.3
S6 -0.322 -2.747 0.040 -0.115 -0.020 0.018 104.4 -7.7 -58.3 6.5
C7 -1.889 -2.545 0.610 0.021 0.019 0.038 -67.0 0.8 -78.9 2.2
O8 -0.200 -3.131 -1.458 0.049 -0.051 -0.040 -27.5 13.9 57.9 2.2
N9 0.357 -0.423 -1.176 0.010 -0.023 -0.019 5.1 29.6 1.7 0.3
N10 0.752 0.932 -1.071 0.087 0.024 -0.029 -21.5 -34.9 33.6 1.8
H11 0.392 3.472 -0.829 -0.028 -0.030 -0.031 39.1 3.5 39.6 1.2
H12 1.493 4.329 0.501 0.040 0.108 0.033 -7.5 -26.8 -8.9 1.7
H13 2.142 3.096 -0.715 0.008 0.033 -0.008 -1.0 4.6 10.0 0.0
H14 0.340 -0.114 2.040 0.011 0.042 -0.040 -4.7 -6.2 66.2 1.5
H15 -2.365 -1.877 -0.170 0.076 0.059 -0.031 -2.8 -15.6 26.9 1.0
H16 -1.936 -2.167 1.570 -0.022 -0.043 0.002 2.8 19.4 43.0 0.4
H17 -2.301 -3.540 0.544 0.028 0.027 -0.052 -12.8 -5.3 4.4 0.4
H18 0.264 -0.867 -2.089 -0.022 -0.009 -0.037 2.7 5.6 11.5 0.3

Sum of the work: 29.7 kcal/mol. Energy above the relaxed shape: 29.9 kcal/mol

C=CC[C@@H]1CC[C@H](C#CC)C1:

atom x y z dx dy dz Fx Fy Fz work
C1 -1.537 -3.704 1.436 -0.050 -0.021 0.030 23.3 11.4 -9.9 0.9
C2 -0.881 -2.699 2.039 -0.017 -0.019 0.015 14.8 -9.4 -75.4 0.6
C3 0.241 -1.853 1.375 0.003 0.011 -0.047 1.2 -40.0 43.6 1.2
C4 -0.124 -0.404 1.254 0.006 -0.012 -0.019 -40.7 5.3 0.9 0.2
C5 -1.344 -0.087 0.294 -0.077 0.026 0.002 113.5 -14.2 -24.7 4.6
C6 -1.209 1.396 0.148 -0.026 0.000 0.061 32.0 4.3 -65.5 2.4
C7 0.366 1.723 0.145 0.027 0.010 0.060 -16.1 48.4 -33.8 1.0
C8 0.847 2.052 -1.312 -0.003 0.054 -0.057 -39.4 -28.6 129.5 4.4
C9 1.263 2.137 -2.413 -0.002 -0.064 -0.042 9.5 24.6 -40.0 0.0
C10 1.722 2.497 -3.720 -0.052 0.038 -0.005 70.2 -17.1 1.2 2.2
C11 0.972 0.425 0.705 -0.039 -0.032 -0.002 45.1 10.9 -46.5 1.0
H12 -1.196 -3.974 0.435 0.014 0.005 0.033 -7.5 -3.5 4.5 0.0
H13 -2.336 -4.276 1.879 -0.054 -0.042 -0.006 -0.3 1.4 3.3 0.0
H14 -1.182 -2.389 2.965 -0.012 0.020 -0.064 -13.6 18.2 55.3 1.5
H15 0.574 -2.271 0.413 0.078 -0.004 -0.026 -7.6 2.0 4.9 0.4
H16 1.104 -1.992 2.098 -0.028 -0.047 0.051 -13.1 10.2 -20.6 0.6
H17 -0.428 0.024 2.214 -0.008 0.022 -0.040 3.8 -6.0 7.0 0.2
H18 -0.995 -0.637 -0.635 0.066 -0.001 0.011 -20.3 18.1 12.0 0.6
H19 -2.220 -0.485 0.621 0.020 -0.039 -0.032 -59.6 -20.2 21.1 0.5
H20 -1.634 1.943 0.904 0.018 0.041 -0.028 -27.1 23.1 47.6 0.4
H21 -1.665 1.751 -0.787 0.004 0.009 0.034 3.9 0.0 5.7 -0.1
H22 0.571 2.710 0.808 0.041 0.124 0.098 -8.8 -55.7 -33.0 5.3
H23 2.428 1.644 -3.981 0.010 -0.002 0.067 -16.5 26.8 -8.2 0.4
H24 0.921 2.523 -4.405 -0.035 -0.033 0.023 -16.4 5.2 -22.0 0.1
H25 2.343 3.446 -3.711 -0.011 0.066 0.028 -22.2 -24.8 -1.9 0.7
H26 1.538 -0.118 -0.155 0.022 -0.013 -0.074 -22.1 18.1 34.2 1.6
H27 1.694 0.737 1.435 -0.064 0.018 -0.019 14.0 -8.7 10.8 0.6

Sum of the work: 31.2 kcal/mol. Energy above the relaxed shape: 32.1 kcal/mol

O=C(O)CC(=O)SCc1ccc([N+](=O)[O-])cc1:

atom x y z dx dy dz Fx Fy Fz work
O1 -0.461 2.858 0.980 0.000 0.000 0.000 -104.2 7.9 129.7 0.0
C2 -1.371 2.998 2.088 -0.152 0.024 0.185 210.5 -35.8 -253.8 39.9
O3 -1.869 4.114 2.193 0.000 0.000 0.000 -76.2 89.5 55.3 0.0
C4 -1.581 1.886 2.885 0.000 0.000 0.000 -35.5 -35.5 64.1 0.0
C5 -0.807 0.632 2.554 0.000 0.000 0.000 9.8 3.8 -14.0 0.0
O6 0.327 0.455 2.919 0.000 0.000 0.000 -4.4 0.6 3.0 0.0
S7 -1.727 -0.495 1.547 0.000 0.000 0.000 -1.2 1.2 1.9 0.0
C8 -0.422 -1.686 1.161 0.000 0.000 0.000 0.7 0.4 -0.4 0.0
C9 0.185 -1.465 -0.197 0.000 0.000 0.000 0.2 0.4 -0.5 0.0
C10 0.230 -2.509 -1.118 0.000 0.000 0.000 -0.6 -0.6 0.2 0.0
C11 0.802 -2.330 -2.371 0.000 0.000 0.000 0.1 0.2 -0.1 0.0
C12 1.326 -1.087 -2.681 0.000 0.000 0.000 0.2 -0.4 -0.3 0.0
N13 1.930 -0.884 -4.004 0.000 0.000 0.000 -0.1 -0.1 0.8 0.0
O14 1.914 -1.824 -4.785 0.000 0.000 0.000 0.0 -0.5 -0.4 0.0
O15 2.413 0.212 -4.244 0.000 0.000 0.000 0.1 0.4 -0.3 0.0
C16 1.299 -0.027 -1.786 0.000 0.000 0.000 0.4 0.9 -0.3 0.0
C17 0.722 -0.222 -0.542 0.000 0.000 0.000 -0.2 -0.1 1.1 0.0
H18 -1.597 4.764 1.532 0.000 0.000 0.000 10.4 -15.2 -6.1 0.0
H19 -2.659 1.728 2.845 0.000 0.000 0.000 -5.3 -9.1 9.2 0.0
H20 -1.318 2.218 3.889 0.000 0.000 0.000 -3.7 -8.6 9.9 0.0
H21 -0.860 -2.677 1.238 0.000 0.000 0.000 -0.2 0.0 0.1 0.0
H22 0.322 -1.560 1.948 0.000 0.000 0.000 0.1 -0.3 0.4 0.0
H23 -0.186 -3.473 -0.857 0.000 0.000 0.000 0.0 0.0 -0.1 0.0
H24 0.841 -3.125 -3.099 0.000 0.000 0.000 0.0 0.0 0.1 0.0
H25 1.719 0.925 -2.070 0.000 0.000 0.000 -0.4 -0.5 0.2 0.0
H26 0.676 0.602 0.157 0.000 0.000 0.000 -0.5 1.4 0.2 0.0

Sum of the work: 39.9 kcal/mol. Energy above the relaxed shape: 46.0 kcal/mol

CN(C)C1=CCC[C@@H]1[S@](C)=O:

atom x y z dx dy dz Fx Fy Fz work
C1 -2.546 -0.109 -0.789 -0.028 -0.029 0.000 27.6 12.1 3.4 0.6
N2 -1.133 0.063 -1.026 -0.033 -0.007 0.003 28.8 0.3 7.6 0.5
C3 -0.716 -0.156 -2.396 -0.013 0.019 0.011 5.9 -10.1 3.3 0.1
C4 -0.274 -0.410 -0.028 0.009 0.011 0.002 -11.8 -11.9 1.9 0.1
C5 -0.622 -0.864 1.204 0.031 -0.003 0.012 -61.7 1.4 -17.0 1.1
C6 0.501 -1.167 2.080 -0.022 -0.017 0.003 36.2 -7.3 6.4 0.3
C7 1.729 -1.101 1.110 0.009 -0.001 -0.001 -5.2 -1.1 8.7 0.0
C8 1.228 -0.423 -0.168 0.012 -0.030 -0.010 -24.5 40.7 34.7 0.9
S9 1.947 1.279 -0.330 -0.020 -0.002 -0.029 13.3 0.2 36.4 0.7
C10 0.900 2.157 0.878 -0.019 0.025 -0.002 26.0 -12.8 2.7 0.4
O11 1.634 1.869 -1.631 -0.004 0.038 0.009 -9.1 4.0 -24.4 0.0
H12 -2.806 -1.143 -0.751 0.016 -0.010 -0.016 -10.0 -20.8 6.9 0.0
H13 -2.758 0.420 0.121 0.028 0.017 -0.028 -12.1 -1.4 11.2 0.3
H14 -3.059 0.354 -1.594 0.006 -0.049 0.001 -13.5 9.7 -15.0 0.3
H15 -0.773 -1.212 -2.669 0.003 0.024 0.006 -1.3 -5.2 -1.8 0.1
H16 -1.376 0.387 -3.043 -0.011 -0.003 0.016 -5.8 7.9 -8.0 0.0
H17 0.301 0.184 -2.568 -0.005 -0.003 0.005 -2.1 4.0 2.4 0.0
H18 -1.703 -0.975 1.514 -0.029 -0.018 -0.014 33.6 4.2 -6.3 0.5
H19 0.608 -0.418 2.868 -0.009 -0.011 -0.006 0.1 -0.5 3.9 0.0
H20 0.486 -2.153 2.571 0.037 -0.033 0.001 -6.0 7.7 -3.3 0.2
H21 2.036 -2.113 0.852 0.006 -0.002 0.003 2.2 0.5 1.7 0.0
H22 2.584 -0.592 1.571 -0.007 0.007 0.037 -2.6 -1.8 -5.3 0.1
H23 1.588 -0.852 -1.037 0.007 0.015 0.033 14.9 -24.8 -41.4 0.8
H24 1.324 3.158 0.933 0.045 0.001 0.014 -5.1 0.7 -3.3 0.1
H25 1.010 1.680 1.856 -0.005 0.017 -0.002 -3.7 0.1 -3.7 0.0
H26 -0.100 2.116 0.500 0.007 0.020 -0.022 -14.1 4.1 -1.7 0.0

Sum of the work: 7.2 kcal/mol. Energy above the relaxed shape: 7.2 kcal/mol